Enthalpies of isomers (calculated, isolated molecules, 298.15 K):

**C12H15NO2 (±3 kJ/mol)**

| isomer | ΔH relative to the lowest isomer listed (kJ/mol) |
| --- | --- |
| Cc1ccc(CC(=N)OC[C@H]2CO2)cc1 | 115.8 |
| C=CCC(=N)OCc1ccc(OC)cc1 | 110.9 |
| O=CN(COc1ccccc1)CC1CC1 | 91.2 |
| C=C(C)CN(C=O)COc1ccccc1 | 50.8 |
| CC(=O)CCC(=N)OCc1ccccc1 | 0.0 |

**C11H16ClO2P (±1 kJ/mol)**

| isomer | ΔH relative to the lowest isomer listed (kJ/mol) |
| --- | --- |
| CP(C)C[C@H](O)[C@@H](O)c1ccc(Cl)cc1 | 0.9 |
| CP(C)C[C@H](O)[C@H](O)c1ccc(Cl)cc1 | 0.0 |

**C7H11BO2 (±0.8 kJ/mol)**

| isomer | ΔH relative to the lowest isomer listed (kJ/mol) |
| --- | --- |
| CC#C[C@H]1CC[C@@H]1B(O)O | 5.1 |
| CC#C[C@H]1CC[C@H]1B(O)O | 0.0 |

**C11H21N3Si (±1 kJ/mol)**

| isomer | ΔH relative to the lowest isomer listed (kJ/mol) |
| --- | --- |
| CN(C)[C@H]1C[C@@H]([Si](C)(C)C)c2c[nH]nc21 | 1.2 |
| CN(C)[C@H]1C[C@H]([Si](C)(C)C)c2c[nH]nc21 | 0.0 |

**C9H17BN2O4 (±3 kJ/mol)**

| isomer | ΔH relative to the lowest isomer listed (kJ/mol) |
| --- | --- |
| CCO[C@H](O[C@@]1(C#N)C[C@H]1N(C)C)B(O)O | 222.2 |
| C=C[C@]1(C)CN[C@@H]2OCO[C@@]21CNB(O)O | 14.0 |
| CC(=O)N1CCC[C@H](/C=N\OB(O)O)CC1 | 0.0 |

**C11H15NOS (±3 kJ/mol)**

| isomer | ΔH relative to the lowest isomer listed (kJ/mol) |
| --- | --- |
| C/N=C(\CCc1ccccc1)[S@](C)=O | 182.4 |
| N=C(CC1CCC1)OCc1cccs1 | 179.2 |
| CN(C)CC(=S)OCc1ccccc1 | 161.1 |
| C=CCCC(=O)N(C)Cc1cccs1 | 124.5 |
| CC(C)c1cccc(C(=O)NCS)c1 | 0.0 |